Calculated vibrations (isolated molecules, harmonic):

C#Cc1c(F)c(NC(=O)N[C@H]2CCCCN2)cc(/C=N\O)c1Cl, C15H16ClFN4O2:

Frequencies (harmonic, cm-1): 14, 24, 37, 54, 72, 79, 91, 105, 110, 125, 160, 171, 198, 224, 248, 256, 268, 300, 318, 347, 363, 370, 385, 389, 420, 425, 437, 450, 469, 513, 522, 539, 554, 581, 605, 634, 647, 666, 669, 716, 749, 755, 774, 787, 817, 827, 847, 877, 885, 894, 908, 932, 939, 944, 950, 961, 1016, 1040, 1076, 1087, 1101, 1151, 1156, 1173, 1181, 1208, 1246, 1256, 1279, 1295, 1304, 1316, 1348, 1349, 1353, 1370, 1375, 1391, 1403, 1408, 1426, 1452, 1466, 1482, 1488, 1494, 1495, 1502, 1515, 1594, 1632, 1655, 1693, 1770, 2174, 2957, 2963, 3022, 3041, 3048, 3088, 3095, 3097, 3101, 3192, 3273, 3397, 3462, 3509, 3625, 3840
Zero-point energy: 189.9 kcal/mol
Entropy at 298.15 K (vibrations below 60 cm^-1 counted as 60): 639.5 J/(mol K)
Rotational constants (GHz): 0.365, 0.146, 0.112

C=C[C@H](CCn1ncc(OC(F)(F)F)n1)n1ncnn1, C9H10F3N7O:

Frequencies (harmonic, cm-1): 7, 13, 29, 36, 56, 74, 80, 98, 126, 137, 176, 198, 288, 314, 328, 362, 373, 381, 443, 452, 466, 489, 553, 625, 655, 677, 687, 700, 717, 727, 732, 785, 800, 833, 881, 896, 933, 942, 966, 971, 1020, 1022, 1023, 1043, 1053, 1079, 1113, 1150, 1164, 1190, 1196, 1219, 1228, 1237, 1265, 1268, 1317, 1320, 1324, 1346, 1361, 1369, 1394, 1395, 1405, 1418, 1433, 1466, 1482, 1486, 1490, 1495, 1574, 1695, 3059, 3094, 3103, 3117, 3150, 3157, 3169, 3246, 3294, 3298
Zero-point energy: 135.4 kcal/mol
Entropy at 298.15 K (vibrations below 60 cm^-1 counted as 60): 574.9 J/(mol K)
Rotational constants (GHz): 0.626, 0.157, 0.141

C=CC[C@H]1CCC=C[C@@H]1[N+](=O)[O-], C9H13NO2:

Frequencies (harmonic, cm-1): 18, 62, 69, 79, 137, 168, 226, 253, 342, 354, 394, 407, 448, 470, 573, 650, 654, 726, 759, 780, 849, 884, 914, 931, 939, 948, 986, 993, 1021, 1024, 1049, 1080, 1114, 1127, 1143, 1197, 1225, 1254, 1274, 1294, 1305, 1321, 1341, 1357, 1381, 1389, 1401, 1408, 1430, 1460, 1483, 1486, 1502, 1610, 1695, 1707, 3018, 3019, 3026, 3044, 3068, 3073, 3085, 3098, 3140, 3148, 3164, 3185, 3236
Zero-point energy: 132.1 kcal/mol
Entropy at 298.15 K (vibrations below 60 cm^-1 counted as 60): 450.9 J/(mol K)
Rotational constants (GHz): 1.135, 0.780, 0.518

CP(C)[C@H](N)C(=O)NCN, C5H14N3OP:

Frequencies (harmonic, cm-1): 45, 69, 84, 121, 174, 178, 204, 224, 226, 252, 267, 304, 324, 340, 384, 475, 532, 586, 635, 693, 707, 733, 783, 831, 836, 874, 883, 924, 931, 974, 978, 1072, 1101, 1135, 1146, 1248, 1280, 1307, 1316, 1325, 1332, 1403, 1416, 1462, 1467, 1478, 1484, 1490, 1548, 1654, 1668, 1716, 3022, 3029, 3034, 3081, 3119, 3124, 3129, 3134, 3135, 3496, 3508, 3582, 3597, 3604
Zero-point energy: 129.0 kcal/mol
Entropy at 298.15 K (vibrations below 60 cm^-1 counted as 60): 463.9 J/(mol K)
Rotational constants (GHz): 1.629, 0.772, 0.692

CC(=O)[C@]1(N)C[C@@H]2CC[C@H](C)C[C@H]2C1, C12H21NO:

Frequencies (harmonic, cm-1): 28, 51, 93, 139, 164, 190, 217, 226, 257, 289, 298, 322, 334, 369, 385, 396, 440, 472, 504, 521, 561, 578, 628, 667, 726, 778, 806, 848, 863, 891, 909, 929, 936, 963, 975, 999, 1003, 1016, 1033, 1069, 1078, 1093, 1101, 1116, 1134, 1154, 1159, 1198, 1203, 1220, 1247, 1254, 1279, 1293, 1309, 1324, 1328, 1340, 1361, 1369, 1377, 1382, 1390, 1399, 1408, 1415, 1419, 1463, 1477, 1485, 1488, 1490, 1496, 1501, 1510, 1514, 1662, 1761, 2961, 3005, 3014, 3018, 3027, 3028, 3032, 3037, 3050, 3055, 3059, 3066, 3074, 3086, 3104, 3105, 3116, 3127, 3166, 3482, 3568
Zero-point energy: 199.1 kcal/mol
Entropy at 298.15 K (vibrations below 60 cm^-1 counted as 60): 482.7 J/(mol K)
Rotational constants (GHz): 1.388, 0.408, 0.390

CC(=O)[C@]1(N)C[C@@H]2CC[C@H](C)C[C@@H]2C1, C12H21NO:

Frequencies (harmonic, cm-1): 44, 59, 105, 131, 134, 188, 229, 237, 245, 252, 262, 315, 337, 375, 400, 418, 446, 457, 463, 481, 597, 609, 626, 644, 780, 787, 832, 852, 878, 911, 919, 931, 937, 970, 974, 991, 997, 1015, 1027, 1058, 1071, 1079, 1104, 1120, 1125, 1146, 1170, 1187, 1222, 1230, 1255, 1278, 1282, 1296, 1309, 1323, 1335, 1336, 1341, 1366, 1380, 1382, 1389, 1395, 1402, 1409, 1413, 1475, 1481, 1485, 1489, 1493, 1498, 1503, 1506, 1507, 1670, 1758, 2994, 3006, 3012, 3020, 3024, 3038, 3047, 3049, 3053, 3057, 3062, 3063, 3069, 3097, 3100, 3103, 3107, 3128, 3161, 3482, 3558
Zero-point energy: 199.2 kcal/mol
Entropy at 298.15 K (vibrations below 60 cm^-1 counted as 60): 485.0 J/(mol K)
Rotational constants (GHz): 1.279, 0.438, 0.390